## Reaction energies (computed, gas phase, 298.15 K, ±3 kJ/mol)

| reaction | type | heat of reaction (kJ/mol) | ΔG (kJ/mol) |
| --- | --- | --- | --- |
| CC(C)NCn1c(NN)ccc1C(O)c1ncncn1 + ClCl → CC(C)NC(Cl)n1c(NN)ccc1C(O)c1ncncn1 + Cl | chlorination of a saturated carbon | -126.5 | -125.8 |
| CC(C)NCn1c(NN)ccc1C(O)c1ncncn1 → CC(C)NCn1c(NN)ccc1C(=O)c1ncncn1 + [H][H] | loss of hydrogen from the alcohol | 58.7 | 21.0 |
| CC(C)NCn1c(NN)ccc1C(O)c1ncncn1 + O[N+](=O)[O-] → CC(C)NCn1c(NN)ccc1C(O)c1ncnc([N+](=O)[O-])n1 + O | nitration of the aromatic ring with nitric acid | -97.2 | -93.5 |
| CC(C)NCn1c(NN)ccc1C(O)c1ncncn1 + ClCl → CC(CCl)NCn1c(NN)ccc1C(O)c1ncncn1 + Cl | chlorination of a saturated carbon | -124.0 | -122.6 |
| CC(C)NCn1cc(N)nn1 + ClCl → CC(C)(Cl)NCn1cc(N)nn1 + Cl | chlorination of a saturated carbon | -143.8 | -138.0 |
| CC(C)NCn1cc(N)nn1 + O[N+](=O)[O-] → CC(C)NCn1nnc(N)c1[N+](=O)[O-] + O | nitration of the aromatic ring with nitric acid | -127.9 | -118.3 |
| CC(C)NCn1cc(N)nn1 + ClCl → CC(CCl)NCn1cc(N)nn1 + Cl | chlorination of a saturated carbon | -117.4 | -114.0 |
| CC(C)NCn1cc(N)nn1 + ClCl → CC(C)NCn1nnc(N)c1Cl + Cl | chlorination of the aromatic ring | -111.7 | -108.9 |
| CC(C)NNC(C)Oc1ncn[nH]1 + ClCl → CC(C)NNC(C)Oc1nc(Cl)n[nH]1 + Cl | chlorination of the aromatic ring | -106.9 | -102.6 |
| CC(C)NNC(C)Oc1ncn[nH]1 + O[N+](=O)[O-] → CC(C)NNC(C)Oc1nc([N+](=O)[O-])n[nH]1 + O | nitration of the aromatic ring with nitric acid | -81.9 | -72.3 |
| CC(C)NNC(C)Oc1ncn[nH]1 + C → CC + CCNNC(C)Oc1ncn[nH]1 | exchange of groups with methane | 26.7 | 20.9 |
| CC(C)NNC(C)Oc1ncn[nH]1 + ClCl → CC(C)NNC(CCl)Oc1ncn[nH]1 + Cl | chlorination of a saturated carbon | -110.8 | -108.8 |
| CC(C)Nc1cc[nH]c1 + ClCl → CC(C)Nc1cc[nH]c1Cl + Cl | chlorination of the aromatic ring | -118.0 | -116.6 |
| CC(C)Nc1cc[nH]c1 + O[N+](=O)[O-] → CC(C)Nc1c[nH]c([N+](=O)[O-])c1 + O | nitration of the aromatic ring with nitric acid | -135.1 | -128.0 |
| CC(C)Nc1cc[nH]c1 + ClCl → CC(CCl)Nc1cc[nH]c1 + Cl | chlorination of a saturated carbon | -123.1 | -119.9 |
| CC(C)Nc1cc[nH]c1 + O[N+](=O)[O-] → CC(C)Nc1c[nH]cc1[N+](=O)[O-] + O | nitration of the aromatic ring with nitric acid | -145.1 | -137.5 |
| CC(C)Nc1cnns1 + ClCl → CC(C)Nc1snnc1Cl + Cl | chlorination of the aromatic ring | -118.5 | -116.4 |
| CC(C)Nc1cnns1 + C → CC + CCNc1cnns1 | exchange of groups with methane | 24.3 | 19.3 |
| CC(C)Nc1cnns1 + O[N+](=O)[O-] → CC(C)Nc1snnc1[N+](=O)[O-] + O | nitration of the aromatic ring with nitric acid | -130.1 | -123.1 |
| CC(C)Nc1cnns1 + ClCl → CC(C)(Cl)Nc1cnns1 + Cl | chlorination of a saturated carbon | -134.1 | -128.8 |
| CC(C)Nc1ncon1 + ClCl → CC(C)Nc1noc(Cl)n1 + Cl | chlorination of the aromatic ring | -108.1 | -106.0 |
| CC(C)Nc1ncon1 + C → CC + CCNc1ncon1 | exchange of groups with methane | 24.3 | 20.0 |
| CC(C)Nc1ncon1 + ClCl → CC(C)(Cl)Nc1ncon1 + Cl | chlorination of a saturated carbon | -133.9 | -129.5 |
| CC(C)Nc1ncon1 + O[N+](=O)[O-] → CC(C)Nc1noc([N+](=O)[O-])n1 + O | nitration of the aromatic ring with nitric acid | -69.7 | -64.9 |